Calculated tautomeric equilibria (gas phase, 298.15 K, ±1.4 to 4 kJ/mol)

| tautomer A | tautomer B | ΔH (A to B) (kJ/mol) | ΔG (A to B) (kJ/mol) | B at equilibrium (%) |
| --- | --- | --- | --- | --- |
| CC(=O)CC(F)F | C=C(O)CC(F)F | 45 | 47 | <1 |
| CC(O)=CC(F)F | C=C(O)CC(F)F | 5 | 5 | 14 |
| OC(=CC(c1cnsn1)c1cnn[nH]1)c1cccc2conc12 | O=C(CC(c1c[nH]nn1)c1cnsn1)c1cccc2conc12 | -35 | -36 | >99 |
| OC(=CC(c1cn[nH]n1)c1cnsn1)c1cccc2conc12 | O=C(CC(c1c[nH]nn1)c1cnsn1)c1cccc2conc12 | -24 | -26 | >99 |
| O=C(CC(c1cnsn1)c1cnn[nH]1)c1cccc2conc12 | O=C(CC(c1c[nH]nn1)c1cnsn1)c1cccc2conc12 | 4 | 2 | 32 |
| OC(=CC(c1c[nH]nn1)c1cnsn1)c1cccc2conc12 | O=C(CC(c1c[nH]nn1)c1cnsn1)c1cccc2conc12 | -35 | -37 | >99 |
| CC=C1Nc2ccc(Cl)cc2N1 | CCc1nc2ccc(Cl)cc2[nH]1 | -86 | -83 | >99 |
| CCc1nc2cc(Cl)ccc2[nH]1 | CCc1nc2ccc(Cl)cc2[nH]1 | 0 | 0 | 54 |
| O=CC1CC(=O)C(O)O1 | O=CC1CC(O)C(=O)O1 | -55 | -55 | >99 |
| O=CC1CC(O)=C(O)O1 | O=CC1CC(O)C(=O)O1 | -108 | -106 | >99 |
| OC=C1CC(O)=C(O)O1 | O=CC1CC(O)C(=O)O1 | -133 | -133 | >99 |
| OC=C1C=C(O)C(O)O1 | O=CC1CC(O)C(=O)O1 | -88 | -90 | >99 |
| OC(=S)C1CCCN1 | O=C(S)C1CCCN1 | -11 | -15 | >99 |
| OC(S)=C1CCCN1 | O=C(S)C1CCCN1 | -46 | -46 | >99 |
| Nc1ncc(C(=O)O)[nH]1 | Nc1nc(C(=O)O)c[nH]1 | 8 | 8 | 4 |
| NC1=NC(=C(O)O)C=N1 | Nc1nc(C(=O)O)c[nH]1 | -83 | -83 | >99 |
| N=c1[nH]cc(C(=O)O)[nH]1 | Nc1nc(C(=O)O)c[nH]1 | -38 | -37 | >99 |
| NC1=NC(C(=O)O)C=N1 | Nc1nc(C(=O)O)c[nH]1 | -52 | -51 | >99 |